## Computed isomers (gas phase, 298.15 K, from a machine-learned potential, ±0.6 kcal/mol)

### C11H23NO2Si

isomer: relative enthalpy (kcal/mol)
- C[C@@H]1C[C@@H]([Si](C)(C)C)O[C@H]2NCOC[C@H]12: 0.0
- C[Si](C)(C)[C@@H]1CNC[C@@H]2CCOCO[C@H]21: 1.6

### C12H14N2

- CC(C)(C)c1cc2ncccc2cn1: 0.0
- CC(C)(C)c1cccc2ncncc12: 4.7
- CC(C)(C)c1nncc2ccccc12: 23.4